**Conformers, computed (isolated molecules, atoms numbered as in the SMILES, hydrogens last, ±0.004 eV)**

CN[C@H]1C[C@@](C)(Cl)[C@](S[C@H]2CCN2)(C(=O)Nc2nncs2)CS1

conformer	shape	ΔE (eV)
1	C1-N2-C3-C4 -63°; C5-C8-S9-C10 -99°; C8-S9-C10-C11 -177°; C5-C8-C14-O15 -147°; C8-C14-N16-C17 175°; N2 on C3 equatorial; C6 on C5 axial; Cl7 on C5 equatorial; S9 on C8 axial; C14 on C8 equatorial	0.000
2	C1-N2-C3-C4 -45°; C5-C8-S9-C10 174°; C8-S9-C10-C11 -80°; C5-C8-C14-O15 -86°; C8-C14-N16-C17 178°; N2 on C3 equatorial; C6 on C5 axial; Cl7 on C5 equatorial; S9 on C8 axial; C14 on C8 equatorial	0.024
3	C1-N2-C3-C4 -65°; C5-C8-S9-C10 47°; C8-S9-C10-C11 175°; C5-C8-C14-O15 -98°; C8-C14-N16-C17 -178°; N2 on C3 equatorial; C6 on C5 axial; Cl7 on C5 equatorial; S9 on C8 axial; C14 on C8 equatorial	0.073
4	C1-N2-C3-C4 75°; C5-C8-S9-C10 49°; C8-S9-C10-C11 175°; C5-C8-C14-O15 -100°; C8-C14-N16-C17 -177°; N2 on C3 equatorial; C6 on C5 axial; Cl7 on C5 equatorial; S9 on C8 axial; C14 on C8 equatorial	0.146
5	C1-N2-C3-C4 72°; C5-C8-S9-C10 -56°; C8-S9-C10-C11 179°; C5-C8-C14-O15 -101°; C8-C14-N16-C17 179°; N2 on C3 equatorial; C6 on C5 axial; Cl7 on C5 equatorial; S9 on C8 axial; C14 on C8 equatorial; hydrogen bond N16-H···N13 1.97 Å	0.238

COc1ccc([C@H](O)CC(=O)CC(F)(F)F)cc1

conformer	shape	ΔE (eV)
1	C1-O2-C3-C4 -180°; C5-C6-C7-O8 27°; C6-C7-O8-H25 176°; C6-C7-C9-C10 -178°; C7-C9-C10-O11 -11°; hydrogen bond O8-H···O11 2.08 Å	0.000
2	C1-O2-C3-C4 -179°; C5-C6-C7-O8 39°; C6-C7-O8-H25 175°; C6-C7-C9-C10 -178°; C7-C9-C10-O11 -7°; hydrogen bond O8-H···O11 2.11 Å	0.003
3	C1-O2-C3-C4 -1°; C5-C6-C7-O8 18°; C6-C7-O8-H25 -89°; C6-C7-C9-C10 59°; C7-C9-C10-O11 67°; hydrogen bond O8-H···O11 2.03 Å	0.004
4	C1-O2-C3-C4 1°; C5-C6-C7-O8 -143°; C6-C7-O8-H25 173°; C6-C7-C9-C10 -178°; C7-C9-C10-O11 -3°; hydrogen bond O8-H···O11 2.13 Å	0.024
5	C1-O2-C3-C4 -180°; C5-C6-C7-O8 26°; C6-C7-O8-H25 -89°; C6-C7-C9-C10 60°; C7-C9-C10-O11 67°; hydrogen bond O8-H···O11 2.04 Å	0.025

CP(C)[C@H](O)[C@H](O)CBr

conformer	shape	ΔE (eV)
1	C1-P2-C4-O5 38°; P2-C4-O5-H17 -68°; P2-C4-C6-O7 -177°; C4-C6-O7-H19 -38°; C4-C6-C8-Br9 64°; hydrogen bond O7-H···O5 2.22 Å	0.000
2	C1-P2-C4-O5 94°; P2-C4-O5-H17 35°; P2-C4-C6-O7 -59°; C4-C6-O7-H19 -79°; C4-C6-C8-Br9 68°	0.006
3	C1-P2-C4-O5 -62°; P2-C4-O5-H17 -48°; P2-C4-C6-O7 -59°; C4-C6-O7-H19 -174°; C4-C6-C8-Br9 -178°	0.017
4	C1-P2-C4-O5 -58°; P2-C4-O5-H17 -172°; P2-C4-C6-O7 -52°; C4-C6-O7-H19 38°; C4-C6-C8-Br9 -74°	0.059
5	C1-P2-C4-O5 -52°; P2-C4-O5-H17 -83°; P2-C4-C6-O7 69°; C4-C6-O7-H19 175°; C4-C6-C8-Br9 -176°; hydrogen bond O5-H···O7 2.11 Å	0.062